Computed conformers (gas phase, atoms numbered as in the SMILES, hydrogens last, machine-learned potential, ±0.1 kcal/mol):

C[C@H]1CC[C@H](F)[C@H](C(=O)N[C@H]2CCc3onnc3C2)[C@H]1[Si](C)(C)C:

conformer: shape, relative energy (kcal/mol)
1: C5-C7-C8-O9 141°; C7-C8-N10-C11 172°; C8-N10-C11-C12 88°; C7-C20-Si21-C22 45°; C1 on C2 axial; F6 on C5 axial; C8 on C7 equatorial; Si21 on C20 equatorial, 0.00
2: C5-C7-C8-O9 -158°; C7-C8-N10-C11 176°; C8-N10-C11-C12 66°; C7-C20-Si21-C22 90°; C1 on C2 equatorial; F6 on C5 equatorial; C8 on C7 axial; Si21 on C20 axial, 0.69
3: C5-C7-C8-O9 -143°; C7-C8-N10-C11 177°; C8-N10-C11-C12 78°; C7-C20-Si21-C22 -30°; C1 on C2 equatorial; F6 on C5 equatorial; C8 on C7 axial; Si21 on C20 axial, 0.87
4: C5-C7-C8-O9 -143°; C7-C8-N10-C11 176°; C8-N10-C11-C12 161°; C7-C20-Si21-C22 -29°; C1 on C2 equatorial; F6 on C5 equatorial; C8 on C7 axial; Si21 on C20 axial, 1.59

C[C@H]1CC[C@H](F)[C@@H](C(=O)N[C@@H]2CCc3onnc3C2)[C@H]1[Si](C)(C)C:

1: C5-C7-C8-O9 162°; C7-C8-N10-C11 -172°; C8-N10-C11-C12 61°; C7-C20-Si21-C22 95°; C1 on C2 equatorial; F6 on C5 equatorial; C8 on C7 equatorial; Si21 on C20 axial, 0.00
2: C5-C7-C8-O9 35°; C7-C8-N10-C11 -179°; C8-N10-C11-C12 -77°; C7-C20-Si21-C22 45°; C1 on C2 equatorial; F6 on C5 equatorial; C8 on C7 equatorial; Si21 on C20 axial, 0.52
3: C5-C7-C8-O9 7°; C7-C8-N10-C11 174°; C8-N10-C11-C12 -76°; C7-C20-Si21-C22 90°; C1 on C2 axial; F6 on C5 axial; C8 on C7 axial; Si21 on C20 equatorial, 1.52
4: C5-C7-C8-O9 165°; C7-C8-N10-C11 -174°; C8-N10-C11-C12 -162°; C7-C20-Si21-C22 97°; C1 on C2 axial; F6 on C5 axial; C8 on C7 axial; Si21 on C20 equatorial, 2.27

C=CCN1C=CNC=C1:

1: C1-C2-C3-N4 -124°; C2-C3-N4-C5 -70°, 0.00
2: C1-C2-C3-N4 0°; C2-C3-N4-C5 -70°, 0.21

CC#CC/C(F)=N\C:

1: C3-C4-C5-F6 -94°, 0.00
2: C3-C4-C5-F6 -93°, 0.02
3: C3-C4-C5-F6 1°, 1.10

CS(=O)(=O)C1(NO)CC1:

1: C1-S2-C5-N6 75°; S2-C5-N6-O7 -69°; C5-N6-O7-H14 -124°, 0.00
2: C1-S2-C5-N6 -74°; S2-C5-N6-O7 -69°; C5-N6-O7-H14 52°; hydrogen bond O7-H···O4 1.99 Å, 2.15
3: C1-S2-C5-N6 68°; S2-C5-N6-O7 176°; C5-N6-O7-H14 125°, 3.66
4: C1-S2-C5-N6 56°; S2-C5-N6-O7 -102°; C5-N6-O7-H14 133°, 4.89

C#CC(=C/c1ccccc1)/C(=N/O)c1scnc1C#N:

1: C3-C4-C5-C6 -141°; C2-C3-C11-N12 57°; C11-N12-O13-H28 179°; C3-C11-C14-S15 -157°, 0.00
2: C3-C4-C5-C6 -40°; C2-C3-C11-N12 -42°; C11-N12-O13-H28 178°; C3-C11-C14-S15 -43°, 0.31